Interaction energies (calculated, gas phase, molecules kept rigid in the shapes that they have in contact, zero with the same shapes far apart, ±0.4 kJ/mol):

N#CC[C@@H]1CS1 and methylamine (CN), C···N

| distance (Å) | interaction energy (kJ/mol) |
| --- | --- |
| 2.77 | -16 |
| 2.97 | -23 |
| 3.17 | -25 |
| 3.37 | -24 |
| 3.57 | -22 |
| 3.87 | -18 |
| 4.17 | -14 |
| 4.67 | -9 |
| 5.17 | -6 |
| 6.17 | -3 |
| 7.17 | -1 |
| 9.17 | 0 |

NCBCCF and thiophene (c1ccsc1), B···C

| distance (Å) | interaction energy (kJ/mol) |
| --- | --- |
| 2.52 | -13 |
| 2.72 | -26 |
| 2.92 | -29 |
| 3.12 | -27 |
| 3.32 | -24 |
| 3.62 | -19 |
| 3.92 | -14 |
| 4.42 | -8 |
| 4.92 | -5 |
| 5.92 | -2 |
| 6.92 | -1 |
| 8.92 | 0 |

hydrosulfide ([SH-]) and ethanol (CCO), S···H

| distance (Å) | interaction energy (kJ/mol) |
| --- | --- |
| 1.80 | -52 |
| 2.00 | -71 |
| 2.20 | -76 |
| 2.40 | -73 |
| 2.60 | -67 |
| 2.90 | -57 |
| 3.20 | -48 |
| 3.70 | -35 |
| 4.20 | -26 |
| 5.20 | -15 |
| 6.20 | -10 |
| 8.20 | -5 |

CSCN(C)C and dimethylamine (CNC), N···H

| distance (Å) | interaction energy (kJ/mol) |
| --- | --- |
| 1.76 | -7 |
| 1.96 | -16 |
| 2.16 | -18 |
| 2.36 | -17 |
| 2.56 | -15 |
| 2.86 | -11 |
| 3.16 | -8 |
| 3.66 | -5 |
| 4.16 | -3 |
| 5.16 | -1 |
| 6.16 | 0 |
| 8.16 | 0 |

O=C(NO)NO and toluene (Cc1ccccc1), H···C

| distance (Å) | interaction energy (kJ/mol) |
| --- | --- |
| 1.94 | -16 |
| 2.14 | -28 |
| 2.34 | -31 |
| 2.54 | -30 |
| 2.74 | -26 |
| 3.04 | -21 |
| 3.34 | -16 |
| 3.84 | -10 |
| 4.34 | -7 |
| 5.34 | -3 |
| 6.34 | -2 |
| 8.34 | -1 |

guanidinium (NC(N)=[NH2+]) and fluoromethane (CF), N···F

| distance (Å) | interaction energy (kJ/mol) |
| --- | --- |
| 2.47 | -40 |
| 2.67 | -56 |
| 2.87 | -59 |
| 3.07 | -57 |
| 3.27 | -53 |
| 3.57 | -45 |
| 3.87 | -38 |
| 4.37 | -29 |
| 4.87 | -23 |
| 5.87 | -15 |
| 6.87 | -11 |
| 8.87 | -6 |